Enthalpies of isomers (calculated, isolated molecules, 298.15 K):

C14H23N3OS (±1.2 kJ/mol):

| isomer | ΔH relative to the lowest isomer listed (kJ/mol) |
| --- | --- |
| C[C@@H](C[C@@H]1CCSC1)C[C@H]1Cc2onnc2C[C@@H]1N | 0.0 |
| C[C@@H](C[C@@H]1CCSC1)C[C@H]1Cc2onnc2C[C@H]1N | 2.2 |
| C[C@@H](C[C@@H]1CCSC1)C[C@@H]1Cc2onnc2C[C@H]1N | 3.1 |
| C[C@@H](C[C@@H]1CCSC1)C[C@@H]1Cc2onnc2C[C@@H]1N | 3.6 |

C5H8F3NO2 (±2 kJ/mol):

| isomer | ΔH relative to the lowest isomer listed (kJ/mol) |
| --- | --- |
| NC(=O)CCCOC(F)(F)F | 0.0 |
| CC(=O)NCCOC(F)(F)F | 18.8 |
| NCC[C@@H](C=O)OC(F)(F)F | 105.1 |
| NC[C@@H](C=O)COC(F)(F)F | 108.2 |
| C/N=C(/CCO)OC(F)(F)F | 115.7 |
| C/N=C(\COC)OC(F)(F)F | 178.8 |

C8H11NO3 (±0.9 kJ/mol):

| isomer | ΔH relative to the lowest isomer listed (kJ/mol) |
| --- | --- |
| CC(=O)N/C=C\[C@@H](C=O)C(C)=O | 0.0 |
| CC(=O)N/C=C/[C@@H](C=O)C(C)=O | 9.8 |

C12H19N5O (±3 kJ/mol):

| isomer | ΔH relative to the lowest isomer listed (kJ/mol) |
| --- | --- |
| C/C(=N/[C@H]1N[C@H]2CCCCC[C@H]2N1)c1nnco1 | 0.0 |
| Oc1c[nH]cc1/N=N/[C@@H]1CC[C@H]2NCNC[C@H]2C1 | 13.5 |
| CC(C)c1ncc(N(C)c2cnon2)n1C(C)C | 90.4 |
| OCc1c[nH]nc1/N=N/[C@@]12CCCNC[C@@H]1CC2 | 126.3 |

C13H20N2O (±1.1 kJ/mol):

| isomer | ΔH relative to the lowest isomer listed (kJ/mol) |
| --- | --- |
| CO/C(CC(C)(C)C)=N/Cc1ccncc1 | 0.0 |
| CO/C(CC(C)(C)C)=N\Cc1ccncc1 | 21.4 |

C17H25F2N3OS (±1.4 kJ/mol):

| isomer | ΔH relative to the lowest isomer listed (kJ/mol) |
| --- | --- |
| CN[C@@H]1CSN[C@]1(OC)C(F)(F)/C=C/c1ncccc1CC(C)C | 0.0 |
| CN[C@@H]1CSN[C@@]1(OC)C(F)(F)/C=C/c1ncccc1CC(C)C | 12.4 |
| CN[C@@H]1CSN[C@@]1(OC)C(F)(F)/C=C\c1ncccc1CC(C)C | 17.9 |
| CN[C@@H]1CSN[C@]1(OC)C(F)(F)/C=C\c1ncccc1CC(C)C | 26.2 |

C11H23ClN2O3S (±1.2 kJ/mol):

| isomer | ΔH relative to the lowest isomer listed (kJ/mol) |
| --- | --- |
| CN(C)[C@@H]1CN[C@@H](Cl)O[C@@H]1C(C)(C)CS(C)(=O)=O | 0.0 |
| CN(C)[C@@H]1CN[C@@H](Cl)O[C@H]1C(C)(C)CS(C)(=O)=O | 6.7 |
| CN(C)[C@@H]1CN[C@H](Cl)O[C@H]1C(C)(C)CS(C)(=O)=O | 8.8 |
| CN(C)[C@@H]1CN[C@H](Cl)O[C@@H]1C(C)(C)CS(C)(=O)=O | 12.1 |

C12H13ClO2 (±1 kJ/mol):

| isomer | ΔH relative to the lowest isomer listed (kJ/mol) |
| --- | --- |
| CC(=O)O[C@@H]1CC[C@H]1c1ccc(Cl)cc1 | 0.0 |
| CC(=O)O[C@@H]1CC[C@@H]1c1ccc(Cl)cc1 | 0.6 |